## Enthalpies of isomers (calculated, gas phase, 298.15 K, machine-learned potential, ±0.3 kcal/mol)

### C14H27NOS

isomer: ΔH relative to the lowest isomer listed (kcal/mol)
- CO[C@H]1CC[C@H]2[C@H](CCS[C@@H]2C(C)(C)C)CN1: 0.0
- CO[C@H]1CC[C@H]2[C@@H](CCS[C@@H]2C(C)(C)C)CN1: 1.3
- CO[C@H]1CC[C@H]2[C@@H](CCS[C@H]2C(C)(C)C)CN1: 3.0
- CO[C@H]1CC[C@@H]2[C@H](CCS[C@@H]2C(C)(C)C)CN1: 4.1

### C5H6BrNO

- CCc1nc(Br)co1: 0.0
- N#C[C@H]1CO[C@H](Br)C1: 2.0
- CCc1coc(Br)n1: 3.1
- NC(=O)C1=C[C@H](Br)C1: 9.6
- NCc1ccc(Br)o1: 11.0
- C=C/C=N/C(=O)CBr: 12.6
- C=CCC(=O)/N=C\Br: 14.7
- NC(=O)CC#CCBr: 14.8
- CC(=O)NC=C=CBr: 22.0
- N#CCCO/C=C/Br: 22.1
- C#CCNC(=O)CBr: 24.1
- NC(=O)[C@H]1[C@@H]2[C@H](Br)[C@H]12: 24.8

### C11H13F3N6O

- N#C/C(=N\[C@H]1[C@H](CO)CCC[C@H]1C(F)(F)F)n1ncnn1: 0.0
- N#C/C(=N/[C@H]1[C@@H](CO)CCC[C@H]1C(F)(F)F)n1ncnn1: 0.2
- N#C/C(=N/[C@H]1[C@H](CO)CCC[C@@H]1C(F)(F)F)n1ncnn1: 0.3
- N#C/C(=N/[C@H]1[C@@H](CO)CCC[C@@H]1C(F)(F)F)n1ncnn1: 1.3

### C10H18N2O2S2

- N[C@H]1C[C@@H]1S(=O)(=O)[C@H]1C[C@@H]2SCC[C@H]2CN1: 0.0
- N[C@H]1C[C@H]1S(=O)(=O)[C@H]1C[C@H]2SCC[C@H]2CN1: 1.1
- N[C@H]1C[C@H]1S(=O)(=O)[C@H]1C[C@@H]2SCC[C@H]2CN1: 1.6
- N[C@H]1C[C@H]1S(=O)(=O)[C@@H]1C[C@H]2SCC[C@@H]2CN1: 1.8